**Isomers, computed (gas phase, 298.15 K)**

**C12H24OSSi (±0.2 kcal/mol)**

isomer: enthalpy above the lowest of these (kcal/mol)
- C[C@@H]1C[C@@H]2[C@H](O)S[C@@H]2C[C@H]([Si](C)(C)C)C1: 0.0
- C[C@@H]1C[C@@H]2[C@@H](O)S[C@@H]2C[C@@H]([Si](C)(C)C)C1: 1.1
- C[C@@H]1C[C@@H]2[C@H](C[C@@H]([Si](C)(C)C)C1)S[C@@H]2O: 1.4
- C[C@@H]1C[C@@H]2[C@H](O)S[C@H]2C[C@H]([Si](C)(C)C)C1: 2.2

**C10H18O2S3 (±0.2 kcal/mol)**

- C[C@@H]1C[C@H]([C@@H](O)S[C@@H]2CCSCO2)CS1: 0.0
- C[C@@H]1C[C@@H]([C@@H](O)S[C@@H]2CCSCO2)CS1: 0.4
- C[C@@H]1C[C@@H]([C@H](O)S[C@H]2CCSCO2)CS1: 0.8
- C[C@@H]1C[C@@H]([C@H](O)S[C@@H]2CCSCO2)CS1: 2.0

**C11H11NO4 (±0.3 kcal/mol)**

- CC(=O)OC/C=C/c1cccc([N+](=O)[O-])c1: 0.0
- CC(=O)OC/C=C\c1cccc([N+](=O)[O-])c1: 1.4

**C9H15F2NO2 (±0.6 kcal/mol)**

- CC(=O)N[C@@]1(O)CCCC[C@H]1C(F)F: 0.0
- COC(=O)[C@@H]1CC[C@@](N)(C(C)(F)F)C1: 9.3
- OCN1[C@@H](C(F)F)C[C@@]2(O)CCC[C@@H]12: 29.6

**C9H15NO (±0.5 kcal/mol)**

- C=CC1CCN(C(C)=O)CC1: 0.0
- C=C[C@@H]1CN(C2CC2)CCO1: 47.2

**C11H19NO3S (±0.3 kcal/mol)**

- CC(=O)N[C@@H]1[C@@H]2CCC[C@@H]2C[C@H]1S(C)(=O)=O: 0.0
- CC(=O)N[C@@H]1[C@@H]2CCC[C@@H]2C[C@@H]1S(C)(=O)=O: 1.9
- CC(=O)N[C@@H]1[C@@H]2CCC[C@H]2C[C@H]1S(C)(=O)=O: 7.1
- CC(=O)N[C@@H]1[C@@H]2CCC[C@H]2C[C@@H]1S(C)(=O)=O: 8.2

**C10H13FN2O5 (±0.3 kcal/mol)**

- CCO[C@@H]([C@H](C)c1cc(C(N)=O)oc1F)[N+](=O)[O-]: 0.0
- CCO[C@@H]([C@@H](C)c1cc(C(N)=O)oc1F)[N+](=O)[O-]: 0.2

**C10H20O2Si (±0.2 kcal/mol)**

- C[Si](C)(C)[C@@H]1CO[C@@]2(O)CCC[C@@H]12: 0.0
- C[Si](C)(C)[C@@H]1CO[C@]2(O)CCC[C@H]12: 3.0
- C[Si](C)(C)[C@@H]1CO[C@]2(O)CCC[C@@H]12: 12.1
- C[Si](C)(C)[C@@H]1CO[C@@]2(O)CCC[C@H]12: 15.0